# Computed isomers of C5H10BNO2 (isolated molecules, 298.15 K, ±0.19 kcal/mol)

isomer: relative enthalpy (kcal/mol)
C=CCN/C=C\B(O)O: 0.0
C=CCN/C=C/B(O)O: 1.1